Computed bond lengths and angles (gas phase, atoms numbered as in the SMILES, hydrogens last)

COc1ccc2cc(OC(C)=O)oc2c1:

bond	length (Å)
C1-O2	1.413
O2-C3	1.361
C3:C4	1.407
C4:C5	1.382
C5:C6	1.399
C6:C7	1.445
C7:C8	1.351
C8-O9	1.354
O9-C10	1.368
C10-C11	1.496
C10=O12	1.196
C8:O13	1.360
O13:C14	1.369
C14:C15	1.387
C15:C3	1.391
C14:C6	1.390
C1-H16	1.092
C1-H17	1.084
C1-H18	1.092
C4-H19	1.080
C5-H20	1.080
C7-H21	1.071
C11-H22	1.088
C11-H23	1.088
C11-H24	1.083
C15-H25	1.078

angle	value (degrees)
C1-O2-C3	116.7
O2-C3-C4	115.0
O2-C3-C15	123.7
C4-C3-C15	121.2
C3-C4-C5	121.4
C4-C5-C6	118.8
C5-C6-C7	135.7
C5-C6-C14	118.1
C7-C6-C14	106.2
C6-C7-C8	104.4
C7-C8-O9	136.4
C7-C8-O13	113.8
O9-C8-O13	109.8
C8-O9-C10	119.8

N[C@@H](C=O)c1nnoc1[N+](=O)[O-]:

bond	length (Å)
N1-C2	1.451
C2-C3	1.527
C3=O4	1.202
C2-C5	1.494
C5:N6	1.378
N6:N7	1.258
N7:O8	1.425
O8:C9	1.321
C9-N10	1.437
N10=O11	1.214
N10-O12	1.227
C9:C5	1.355
N1-H13	1.009
N1-H14	1.011
C2-H15	1.094
C3-H16	1.101

angle	value (degrees)
N1-C2-C3	108.5
N1-C2-C5	117.1
C3-C2-C5	111.0
C2-C3-O4	124.1
C2-C5-N6	122.8
C2-C5-C9	132.8
N6-C5-C9	104.4
C5-N6-N7	111.2
N6-N7-O8	108.5
N7-O8-C9	104.7
O8-C9-N10	118.2
O8-C9-C5	111.2
N10-C9-C5	130.6
C9-N10-O11	118.0

CN(CCC#N)C(=O)CN:

bond	length (Å)
C1-N2	1.455
N2-C3	1.451
C3-C4	1.532
C4-C5	1.462
C5#N6	1.156
N2-C7	1.361
C7=O8	1.224
C7-C9	1.527
C9-N10	1.446
C1-H11	1.086
C1-H12	1.087
C1-H13	1.090
C3-H14	1.088
C3-H15	1.088
C4-H16	1.090
C4-H17	1.088
C9-H18	1.092
C9-H19	1.091
N10-H20	1.012
N10-H21	1.012

angle	value (degrees)
C1-N2-C3	119.2
C1-N2-C7	123.3
C3-N2-C7	116.9
N2-C3-C4	112.8
C3-C4-C5	111.4
C4-C5-N6	177.3
N2-C7-O8	121.3
N2-C7-C9	117.5
O8-C7-C9	121.2
C7-C9-N10	114.1

C1C[C@@H]2[C@@H](C1)NCO[C@@H]2CNC1CCOCC1:

bond	length (Å)
C1-C2	1.554
C2-C3	1.523
C3-C4	1.526
C4-C5	1.519
C4-N6	1.453
N6-C7	1.441
C7-O8	1.427
O8-C9	1.438
C9-C10	1.521
C10-N11	1.452
N11-C12	1.453
C12-C13	1.524
C13-C14	1.519
C14-O15	1.415
O15-C16	1.415
C16-C17	1.519
C5-C1	1.549
C17-C12	1.521
C9-C3	1.521
C1-H18	1.088
C1-H19	1.088
C2-H20	1.091
C2-H21	1.089
C3-H22	1.097
C4-H23	1.096
C5-H24	1.092
C5-H25	1.088
N6-H26	1.015
C7-H27	1.094
C7-H28	1.086
C9-H29	1.090
C10-H30	1.091
C10-H31	1.101
N11-H32	1.014
C12-H33	1.106
C13-H34	1.092
C13-H35	1.092
C14-H36	1.088
C14-H37	1.099
C16-H38	1.098
C16-H39	1.088
C17-H40	1.091
C17-H41	1.093

angle	value (degrees)
C2-C1-C5	106.3
C1-C2-C3	103.3
C2-C3-C4	102.0
C2-C3-C9	121.6
C4-C3-C9	111.4
C3-C4-C5	102.4
C3-C4-N6	112.9
C5-C4-N6	117.3
C4-C5-C1	103.5
C4-N6-C7	108.4
N6-C7-O8	115.1
C7-O8-C9	114.3
O8-C9-C10	111.4
O8-C9-C3	107.9

C1C[C@@H]2[C@H](C1)NCO[C@@H]2CNC1CCOCC1:

bond	length (Å)
C1-C2	1.547
C2-C3	1.535
C3-C4	1.539
C4-C5	1.521
C4-N6	1.465
N6-C7	1.434
C7-O8	1.424
O8-C9	1.420
C9-C10	1.519
C10-N11	1.456
N11-C12	1.472
C12-C13	1.529
C13-C14	1.516
C14-O15	1.422
O15-C16	1.414
C16-C17	1.522
C5-C1	1.545
C17-C12	1.529
C9-C3	1.526
C1-H18	1.090
C1-H19	1.089
C2-H20	1.087
C2-H21	1.088
C3-H22	1.096
C4-H23	1.093
C5-H24	1.089
C5-H25	1.090
N6-H26	1.013
C7-H27	1.096
C7-H28	1.087
C9-H29	1.103
C10-H30	1.092
C10-H31	1.099
N11-H32	1.009
C12-H33	1.093
C13-H34	1.089
C13-H35	1.093
C14-H36	1.096
C14-H37	1.088
C16-H38	1.099
C16-H39	1.088
C17-H40	1.093
C17-H41	1.091

angle	value (degrees)
C2-C1-C5	106.2
C1-C2-C3	105.4
C2-C3-C4	103.0
C2-C3-C9	117.8
C4-C3-C9	110.0
C3-C4-C5	103.3
C3-C4-N6	111.5
C5-C4-N6	110.8
C4-C5-C1	105.1
C4-N6-C7	111.5
N6-C7-O8	114.4
C7-O8-C9	110.6
O8-C9-C10	108.7
O8-C9-C3	110.9

C[S@@](=O)c1ccc(C(=O)O)[nH]1:

bond	length (Å)
C1-S2	1.798
S2=O3	1.484
S2-C4	1.772
C4:C5	1.384
C5:C6	1.411
C6:C7	1.384
C7-C8	1.456
C8=O9	1.208
C8-O10	1.346
C7:N11	1.366
N11:C4	1.352
C1-H12	1.089
C1-H13	1.088
C1-H14	1.088
C5-H15	1.076
C6-H16	1.076
O10-H17	0.965
N11-H18	1.010

angle	value (degrees)
C1-S2-O3	106.6
C1-S2-C4	96.6
O3-S2-C4	104.3
S2-C4-C5	133.9
S2-C4-N11	117.0
C5-C4-N11	109.1
C4-C5-C6	106.4
C5-C6-C7	107.3
C6-C7-C8	132.5
C6-C7-N11	108.2
C8-C7-N11	119.4
C7-C8-O9	124.2
C7-C8-O10	112.5
O9-C8-O10	123.4